# Bonds broken and formed (calculated, isolated molecules, 298.15 K, bond dissociation enthalpies in kJ/mol, from a machine-learned potential, ±2 kJ/mol)

COCCCCSC + hydrogen fluoride (F) -> COCCCF + dimethyl sulfide (CSC); broken C-C in COCCCCSC 342, F-H in hydrogen fluoride (F) 570; formed C-F in COCCCF 476, C-H in dimethyl sulfide (CSC) 391; ΔH 912 - 867 = 45 kJ/mol